Bonds broken and formed (calculated, gas phase, 298.15 K, bond dissociation enthalpies in kJ/mol, from a machine-learned potential, ±2 kJ/mol)

CC(C)C1CCOC1 + ClCl -> CC(CCl)C1CCOC1 + Cl
Broken: C-H in CC(C)C1CCOC1 426.7, Cl-Cl in ClCl 242.0
Formed: C-Cl in CC(CCl)C1CCOC1 357.5, H-Cl in Cl 431.1
ΔH = 668.7 - 788.6 = -119.9 kJ/mol